# Computed enthalpies of isomers (isolated molecules, 298.15 K, ±0.015 eV)

## C4H6FNO2

isomer: enthalpy above the lowest of these (eV)
NC(=O)C(=O)CCF: 0.000
NC(=O)C[C@H](F)C=O: 0.135
N=C(CF)CC(=O)O: 0.177
O=CCNC(=O)CF: 0.387
O=C(O)/C=N/CCF: 0.566
N#C[C@](O)(F)CCO: 0.726

## C16H20N6OS

Cc1c(/C=N/[C@]2(S)CN[C@H](NN)C2)noc1/C=C/c1cccnc1: 0.000
Cc1c(/C=N/[C@]2(S)CN[C@@H](NN)C2)noc1/C=C/c1cccnc1: 0.117
Cc1c(/C=N/[C@]2(S)CN[C@H](NN)C2)noc1/C=C\c1cccnc1: 0.151
Cc1c(/C=N\[C@]2(S)CN[C@H](NN)C2)noc1/C=C\c1cccnc1: 0.469

## C19H29N3O2

CC(=O)Nc1cn[nH]c1[C@H](C)CC(=O)[C@H]1CC[C@@H]2CCCC[C@H]2C1: 0.000
CC(=O)Nc1cn[nH]c1[C@H](C)CC(=O)[C@H]1CC[C@H]2CCCC[C@H]2C1: 0.227
CC(=O)Nc1cn[nH]c1[C@H](C)CC(=O)[C@@H]1CC[C@H]2CCCC[C@H]2C1: 0.281
CC(=O)Nc1cn[nH]c1[C@H](C)CC(=O)[C@H]1CC[C@H]2CCCC[C@@H]2C1: 0.339

## C9H18BNO3S

C=C[C@]1(OC)SC[C@@H](CN)C[C@H]1B(O)O: 0.000
C=C[C@]1(OC)SC[C@H](CN)C[C@H]1B(O)O: 0.054
C=C[C@]1(OC)SC[C@@H](CN)C[C@@H]1B(O)O: 0.080
C=C[C@]1(OC)SC[C@H](CN)C[C@@H]1B(O)O: 0.085